Calculated interaction energies (gas phase, molecules kept rigid in the shapes that they have in contact, zero with the same shapes far apart, ±0.4 kJ/mol)

Oc1ccccn1 and c1ccc2ccccc2c1, C···C:

distance (Å): interaction energy (kJ/mol)
3.07: -8.8
3.27: -18.9
3.47: -21.3
3.67: -20.1
3.87: -17.5
4.17: -13.3
4.47: -9.7
4.97: -5.5
5.47: -3.1
6.47: -1.2
7.47: -0.5
9.47: -0.1

O and Nc1ccccc1, H···N:

1.62: -8.4
1.82: -21.4
2.02: -24.2
2.22: -22.7
2.42: -19.8
2.72: -15.1
3.02: -11.3
3.52: -7.0
4.02: -4.5
5.02: -2.2
6.02: -1.2
8.02: -0.5

C1CO1 and CP, O···P:

2.76: -8.9
2.96: -14.6
3.16: -15.9
3.36: -15.1
3.56: -13.4
3.86: -10.5
4.16: -7.9
4.66: -4.9
5.16: -3.1
6.16: -1.3
7.16: -0.7
9.16: -0.3

[Cl-] and COC=O, Cl···H:

2.01: -62.0
2.21: -75.3
2.41: -78.6
2.61: -76.5
2.81: -71.7
3.11: -62.8
3.41: -53.8
3.91: -41.0
4.41: -31.5
5.41: -20.0
6.41: -13.0
8.41: -6.7

C=CC(=O)O and CSC, H···S:

1.86: -12.0
2.06: -29.3
2.26: -33.1
2.46: -31.0
2.66: -26.8
2.96: -20.1
3.26: -14.6
3.76: -8.4
4.26: -5.0
5.26: -2.0
6.26: -0.8
8.26: -0.2

CSC and Fc1ccccc1, S···C:

3.12: -6.7
3.32: -12.6
3.52: -14.0
3.72: -13.3
3.92: -11.7
4.22: -9.0
4.52: -6.8
5.02: -4.1
5.52: -2.5
6.52: -1.0
7.52: -0.6
9.52: -0.2